**Length of the C:O bond by substituent, calculated (isolated molecules)**

{"substituent": "fluoro", "molecule": "Fc1cc(Cc2ccccc2)no1", "length_of_the_c_o_bond_angstrom": 1.323}
{"substituent": "nitro", "molecule": "O=[N+]([O-])c1cc(Cc2ccccc2)no1", "length_of_the_c_o_bond_angstrom": 1.329}
{"substituent": "methoxy", "molecule": "COc1cc(Cc2ccccc2)no1", "length_of_the_c_o_bond_angstrom": 1.331}
{"substituent": "acetoxy", "molecule": "CC(=O)Oc1cc(Cc2ccccc2)no1", "length_of_the_c_o_bond_angstrom": 1.333}
{"substituent": "hydroxy", "molecule": "Oc1cc(Cc2ccccc2)no1", "length_of_the_c_o_bond_angstrom": 1.333}
{"substituent": "bromo", "molecule": "Brc1cc(Cc2ccccc2)no1", "length_of_the_c_o_bond_angstrom": 1.336}
{"substituent": "chloro", "molecule": "Clc1cc(Cc2ccccc2)no1", "length_of_the_c_o_bond_angstrom": 1.336}
{"substituent": "amino", "molecule": "Nc1cc(Cc2ccccc2)no1", "length_of_the_c_o_bond_angstrom": 1.336}
{"substituent": "trifluoromethyl", "molecule": "FC(F)(F)c1cc(Cc2ccccc2)no1", "length_of_the_c_o_bond_angstrom": 1.338}
{"substituent": "acetamido", "molecule": "CC(=O)Nc1cc(Cc2ccccc2)no1", "length_of_the_c_o_bond_angstrom": 1.340}
{"substituent": "H", "molecule": "c1ccc(Cc2ccon2)cc1", "length_of_the_c_o_bond_angstrom": 1.341}
{"substituent": "dimethylamino", "molecule": "CN(C)c1cc(Cc2ccccc2)no1", "length_of_the_c_o_bond_angstrom": 1.341}
{"substituent": "methylsulfonyl", "molecule": "CS(=O)(=O)c1cc(Cc2ccccc2)no1", "length_of_the_c_o_bond_angstrom": 1.342}
{"substituent": "mercapto", "molecule": "Sc1cc(Cc2ccccc2)no1", "length_of_the_c_o_bond_angstrom": 1.342}
{"substituent": "methylthio", "molecule": "CSc1cc(Cc2ccccc2)no1", "length_of_the_c_o_bond_angstrom": 1.342}
{"substituent": "methoxycarbonyl", "molecule": "COC(=O)c1cc(Cc2ccccc2)no1", "length_of_the_c_o_bond_angstrom": 1.343}
{"substituent": "carboxy", "molecule": "O=C(O)c1cc(Cc2ccccc2)no1", "length_of_the_c_o_bond_angstrom": 1.343}
{"substituent": "cyclopropyl", "molecule": "c1ccc(Cc2cc(C3CC3)on2)cc1", "length_of_the_c_o_bond_angstrom": 1.345}
{"substituent": "methyl", "molecule": "Cc1cc(Cc2ccccc2)no1", "length_of_the_c_o_bond_angstrom": 1.346}
{"substituent": "ethyl", "molecule": "CCc1cc(Cc2ccccc2)no1", "length_of_the_c_o_bond_angstrom": 1.346}
{"substituent": "aminomethyl", "molecule": "NCc1cc(Cc2ccccc2)no1", "length_of_the_c_o_bond_angstrom": 1.346}
{"substituent": "cyano", "molecule": "N#Cc1cc(Cc2ccccc2)no1", "length_of_the_c_o_bond_angstrom": 1.346}
{"substituent": "vinyl", "molecule": "C=Cc1cc(Cc2ccccc2)no1", "length_of_the_c_o_bond_angstrom": 1.347}
{"substituent": "isopropyl", "molecule": "CC(C)c1cc(Cc2ccccc2)no1", "length_of_the_c_o_bond_angstrom": 1.347}
{"substituent": "hydroxymethyl", "molecule": "OCc1cc(Cc2ccccc2)no1", "length_of_the_c_o_bond_angstrom": 1.347}
{"substituent": "phenyl", "molecule": "c1ccc(Cc2cc(-c3ccccc3)on2)cc1", "length_of_the_c_o_bond_angstrom": 1.347}
{"substituent": "formyl", "molecule": "O=Cc1cc(Cc2ccccc2)no1", "length_of_the_c_o_bond_angstrom": 1.347}
{"substituent": "tert-butyl", "molecule": "CC(C)(C)c1cc(Cc2ccccc2)no1", "length_of_the_c_o_bond_angstrom": 1.347}
{"substituent": "carbamoyl", "molecule": "NC(=O)c1cc(Cc2ccccc2)no1", "length_of_the_c_o_bond_angstrom": 1.347}
{"substituent": "acetyl", "molecule": "CC(=O)c1cc(Cc2ccccc2)no1", "length_of_the_c_o_bond_angstrom": 1.348}
{"substituent": "ethynyl", "molecule": "C#Cc1cc(Cc2ccccc2)no1", "length_of_the_c_o_bond_angstrom": 1.351}